Conformers of COCC(O)(O)Cc1ccc(N)cc1 (calculated, isolated molecules, atoms numbered as in the SMILES, hydrogens last, machine-learned potential, ±0.1 kcal/mol):

{"conformer": "1", "shape": "C1-O2-C3-C4 -179°; O2-C3-C4-O5 47°; C3-C4-O5-H20 -47°; C3-C4-O6-H21 -177°; C3-C4-C7-C8 171°; hydrogen bond O5-H···O2 2.14 Å", "relative_energy_kcal_per_mol": 0.00}
{"conformer": "2", "shape": "C1-O2-C3-C4 -177°; O2-C3-C4-O5 61°; C3-C4-O5-H20 -42°; C3-C4-O6-H21 48°; C3-C4-C7-C8 -50°; hydrogen bond O5-H···O2 2.23 Å", "relative_energy_kcal_per_mol": 0.03}
{"conformer": "3", "shape": "C1-O2-C3-C4 93°; O2-C3-C4-O5 44°; C3-C4-O5-H20 -36°; C3-C4-O6-H21 167°; C3-C4-C7-C8 -56°; hydrogen bond O5-H···O2 2.10 Å", "relative_energy_kcal_per_mol": 0.65}
{"conformer": "4", "shape": "C1-O2-C3-C4 -96°; O2-C3-C4-O5 74°; C3-C4-O5-H20 -162°; C3-C4-O6-H21 39°; C3-C4-C7-C8 -51°; hydrogen bond O6-H···O2 2.11 Å", "relative_energy_kcal_per_mol": 0.81}
{"conformer": "5", "shape": "C1-O2-C3-C4 175°; O2-C3-C4-O5 73°; C3-C4-O5-H20 -166°; C3-C4-O6-H21 40°; C3-C4-C7-C8 56°; hydrogen bond O6-H···O2 2.09 Å", "relative_energy_kcal_per_mol": 0.94}